# Reaction thermochemistry (computed, isolated molecules, 298.15 K, machine-learned potential, ±0.6 kcal/mol)

reaction,ΔH (kcal/mol),ΔG (kcal/mol)
CCNS(=O)(=O)COC + C = CC + CNS(=O)(=O)COC,4.6,3.7
CCNS(=O)(=O)COC + ClCl = CCNS(=O)(=O)COCCl + Cl,-30.7,-29.9
Oc1ccccc1Cl + ClCl = Oc1cccc(Cl)c1Cl + Cl,-27.2,-26.7
Oc1ccccc1Cl + O[N+](=O)[O-] = O=[N+]([O-])c1cccc(O)c1Cl + O,-23.2,-21.9
C1CC2CSOC2CN1 + ClCl = ClC1CC2CSOC2CN1 + Cl,-35.5,-35.0
C1CC2CSOC2CN1 + ClCl = ClC12CNCCC1CSO2 + Cl,-35.3,-34.4
CSCC=NC[N+](=O)[O-] + 3 [H][H] = CSCC=NCN + 2 O,-107.2,-104.2
CSCC=NC[N+](=O)[O-] + ClCl = CSCC=NC(Cl)[N+](=O)[O-] + Cl,-27.1,-26.3